Computed reaction thermochemistry (gas phase, 298.15 K, ±0.7 kcal/mol)

reaction: type | reaction enthalpy (kcal/mol) | ΔG (kcal/mol)
CC(=O)NCN(C)C(=O)CN + chlorine (ClCl) → CC(=O)NCN(C)C(=O)C(N)Cl + hydrogen chloride (Cl): chlorination of a saturated carbon | -33.0 | -31.5
CC(=O)NCN(C)C(=O)CN + methane (C) → CC(=O)NCN(C)C=O + ethylamine (CCN): exchange of groups with methane | 7.1 | 5.5
OCCn1nnnc1F + methane (C) → CCn1nnnc1F + methanol (CO): exchange of groups with methane | 5.9 | 3.2
OCCn1nnnc1F → O=CCn1nnnc1F + hydrogen ([H][H]): loss of hydrogen from the alcohol | 22.2 | 13.0
CC(=O)Oc1cc(-c2ccccc2)n[nH]1 + methane (C) → ethane (CC) + O=COc1cc(-c2ccccc2)n[nH]1: exchange of groups with methane | 10.8 | 10.6
CC(=O)Oc1cc(-c2ccccc2)n[nH]1 + nitric acid (O[N+](=O)[O-]) → CC(=O)Oc1[nH]nc(-c2ccccc2)c1[N+](=O)[O-] + water (O): nitration of the aromatic ring with nitric acid | -22.9 | -21.2
O=C(CS)N=Cc1ccncc1 + chlorine (ClCl) → O=C(CS)N=Cc1ccnc(Cl)c1 + hydrogen chloride (Cl): chlorination of the aromatic ring | -30.1 | -29.5
O=C(CS)N=Cc1ccncc1 + chlorine (ClCl) → O=C(CS)N=Cc1ccncc1Cl + hydrogen chloride (Cl): chlorination of the aromatic ring | -27.1 | -26.5
COC(=O)COC(=O)CCc1ccccc1 + chlorine (ClCl) → COC(=O)COC(=O)CCc1ccccc1Cl + hydrogen chloride (Cl): chlorination of the aromatic ring | -29.6 | -28.9
COC(=O)COC(=O)CCc1ccccc1 + water (O) → methanol (CO) + O=C(O)COC(=O)CCc1ccccc1: hydrolysis of the C(=O)-O bond | 5.5 | 3.9
C#CCC(O)C=C + methane (C) → C#CCC(C)O + ethylene (C=C): exchange of groups with methane | 3.4 | 2.5
C#CCC(O)C=C + hydrogen chloride (Cl) → C#CCC(O)CCCl: addition of hydrogen chloride to the C=C bond | -16.7 | -6.2